Calculated tautomeric equilibria (gas phase, 298.15 K, ±0.03 eV):

tautomer A,tautomer B,ΔH (A to B) (eV),ΔG (A to B) (eV)
C#CCC(=O)Nc1cccc(CC)c1,C#CC=C(O)Nc1cccc(CC)c1,0.724,0.724
C#CCC(=O)Nc1cccc(CC)c1,C#CCC(O)=Nc1cccc(CC)c1,0.607,0.604
C#CCC(=O)Nc1cccc(CO)c1,C#CC=C(O)Nc1cccc(CO)c1,0.739,0.748
C#CCC(=O)Nc1cccc(CO)c1,C#CCC(O)=Nc1cccc(CO)c1,0.622,0.623
C#CCC(=O)Nc1cccc(Cl)c1,C#CCC(O)=Nc1cccc(Cl)c1,0.564,0.579
C#CCC(=O)Nc1cccc(Cl)c1,C#CC=C(O)Nc1cccc(Cl)c1,0.729,0.738
C#CCC(=O)Nc1cccc(NC(C)=O)c1,C#CCC(=O)Nc1cccc(NC(=C)O)c1,1.087,1.115
C#CCC(=O)Nc1cccc(NC(C)=O)c1,C#CC=C(O)Nc1cccc(NC(C)=O)c1,0.739,0.745
C#CCC(=O)Nc1cccc(NC(C)=O)c1,C#CC=C(O)Nc1cccc(N=C(C)O)c1,1.208,1.231
C#CCC(=O)Nc1cccc(NC(C)=O)c1,C#CCC(O)=Nc1cccc(NC(C)=O)c1,0.600,0.612
C#CCC(=O)Nc1cccc(OC)c1,C#CCC(O)=Nc1cccc(OC)c1,0.634,0.631
C#CCC(=O)Nc1cccc(OC)c1,C#CC=C(O)Nc1cccc(OC)c1,0.742,0.745
C#CCC(=O)Nc1cccc(S(C)(=O)=O)c1,C#CC=C(O)Nc1cccc(S(C)(=O)=O)c1,0.748,0.758
C#CCC(=O)Nc1cccc(S(C)(=O)=O)c1,C#CCC(O)=Nc1cccc(S(C)(=O)=O)c1,0.627,0.624
C#Cc1cccc(NC(=O)CC(C)(C)C)c1,C#Cc1cccc(NC(O)=CC(C)(C)C)c1,1.087,1.083
C#Cc1cccc(NC(=O)CC(C)(C)C)c1,C#Cc1cccc(N=C(O)CC(C)(C)C)c1,0.487,0.481
C#Cc1cccc(NC(=O)CC(C)=O)c1,C#Cc1cccc(N=C(O)CC(=C)O)c1,0.991,1.023
C#Cc1cccc(NC(=O)CC(C)=O)c1,C#Cc1cccc(NC(=O)CC(=C)O)c1,0.501,0.541
C#Cc1cccc(NC(=O)CC(C)=O)c1,C#Cc1cccc(N=C(O)CC(C)=O)c1,0.562,0.568
C#Cc1cccc(NC(=O)CC(C)=O)c1,C#Cc1cccc(NC(O)=CC(C)=O)c1,0.240,0.263